## Calculated bond lengths and angles (isolated molecules, atoms numbered as in the SMILES, hydrogens last)

### C=C(C)/C=C/C(=O)OCC1CCC1

| bond | length (Å) |
| --- | --- |
| C1=C2 | 1.342 |
| C2-C3 | 1.499 |
| C2-C4 | 1.457 |
| C4=C5 | 1.341 |
| C5-C6 | 1.476 |
| C6=O7 | 1.207 |
| C6-O8 | 1.345 |
| O8-C9 | 1.437 |
| C9-C10 | 1.504 |
| C10-C11 | 1.545 |
| C11-C12 | 1.545 |
| C12-C13 | 1.545 |
| C13-C10 | 1.545 |
| C1-H14 | 1.081 |
| C1-H15 | 1.081 |
| C3-H16 | 1.091 |
| C3-H17 | 1.087 |
| C3-H18 | 1.090 |
| C4-H19 | 1.084 |
| C5-H20 | 1.080 |
| C9-H21 | 1.090 |
| C9-H22 | 1.091 |
| C10-H23 | 1.092 |
| C11-H24 | 1.088 |
| C11-H25 | 1.089 |
| C12-H26 | 1.087 |
| C12-H27 | 1.089 |
| C13-H28 | 1.089 |
| C13-H29 | 1.088 |

| angle | value (degrees) |
| --- | --- |
| C1-C2-C3 | 122.1 |
| C1-C2-C4 | 119.0 |
| C3-C2-C4 | 119.0 |
| C2-C4-C5 | 125.1 |
| C4-C5-C6 | 119.9 |
| C5-C6-O7 | 125.7 |
| C5-C6-O8 | 110.8 |
| O7-C6-O8 | 123.6 |
| C6-O8-C9 | 114.9 |
| O8-C9-C10 | 108.2 |
| C9-C10-C11 | 119.8 |
| C9-C10-C13 | 119.7 |
| C11-C10-C13 | 88.3 |
| C10-C11-C12 | 88.0 |

### C=C(C)/C=C\C(=O)OCC1CCC1

| bond | length (Å) |
| --- | --- |
| C1=C2 | 1.343 |
| C2-C3 | 1.500 |
| C2-C4 | 1.465 |
| C4=C5 | 1.343 |
| C5-C6 | 1.480 |
| C6=O7 | 1.207 |
| C6-O8 | 1.346 |
| O8-C9 | 1.440 |
| C9-C10 | 1.505 |
| C10-C11 | 1.546 |
| C11-C12 | 1.545 |
| C12-C13 | 1.545 |
| C13-C10 | 1.545 |
| C1-H14 | 1.081 |
| C1-H15 | 1.081 |
| C3-H16 | 1.086 |
| C3-H17 | 1.088 |
| C3-H18 | 1.091 |
| C4-H19 | 1.084 |
| C5-H20 | 1.082 |
| C9-H21 | 1.089 |
| C9-H22 | 1.089 |
| C10-H23 | 1.090 |
| C11-H24 | 1.087 |
| C11-H25 | 1.091 |
| C12-H26 | 1.087 |
| C12-H27 | 1.089 |
| C13-H28 | 1.091 |
| C13-H29 | 1.087 |

| angle | value (degrees) |
| --- | --- |
| C1-C2-C3 | 120.7 |
| C1-C2-C4 | 117.1 |
| C3-C2-C4 | 122.1 |
| C2-C4-C5 | 131.4 |
| C4-C5-C6 | 128.1 |
| C5-C6-O7 | 126.5 |
| C5-C6-O8 | 109.8 |
| O7-C6-O8 | 123.6 |
| C6-O8-C9 | 115.5 |
| O8-C9-C10 | 111.2 |
| C9-C10-C11 | 117.4 |
| C9-C10-C13 | 118.5 |
| C11-C10-C13 | 88.2 |
| C10-C11-C12 | 88.1 |

### C=C(C)/C=C/C(=O)OCC=O

| bond | length (Å) |
| --- | --- |
| C1=C2 | 1.342 |
| C2-C3 | 1.499 |
| C2-C4 | 1.456 |
| C4=C5 | 1.342 |
| C5-C6 | 1.471 |
| C6=O7 | 1.207 |
| C6-O8 | 1.353 |
| O8-C9 | 1.426 |
| C9-C10 | 1.513 |
| C10=O11 | 1.203 |
| C1-H12 | 1.081 |
| C1-H13 | 1.081 |
| C3-H14 | 1.090 |
| C3-H15 | 1.087 |
| C3-H16 | 1.090 |
| C4-H17 | 1.084 |
| C5-H18 | 1.080 |
| C9-H19 | 1.088 |
| C9-H20 | 1.087 |
| C10-H21 | 1.104 |

| angle | value (degrees) |
| --- | --- |
| C1-C2-C3 | 122.2 |
| C1-C2-C4 | 118.8 |
| C3-C2-C4 | 119.0 |
| C2-C4-C5 | 125.0 |
| C4-C5-C6 | 119.8 |
| C5-C6-O7 | 126.5 |
| C5-C6-O8 | 111.1 |
| O7-C6-O8 | 122.5 |
| C6-O8-C9 | 113.7 |
| O8-C9-C10 | 111.9 |
| C9-C10-O11 | 122.0 |

### C=C(C)/C=C\C(=O)OCC=O

| bond | length (Å) |
| --- | --- |
| C1=C2 | 1.344 |
| C2-C3 | 1.500 |
| C2-C4 | 1.464 |
| C4=C5 | 1.344 |
| C5-C6 | 1.474 |
| C6=O7 | 1.204 |
| C6-O8 | 1.358 |
| O8-C9 | 1.412 |
| C9-C10 | 1.509 |
| C10=O11 | 1.202 |
| C1-H12 | 1.081 |
| C1-H13 | 1.081 |
| C3-H14 | 1.090 |
| C3-H15 | 1.087 |
| C3-H16 | 1.088 |
| C4-H17 | 1.084 |
| C5-H18 | 1.081 |
| C9-H19 | 1.092 |
| C9-H20 | 1.090 |
| C10-H21 | 1.105 |

| angle | value (degrees) |
| --- | --- |
| C1-C2-C3 | 121.0 |
| C1-C2-C4 | 116.7 |
| C3-C2-C4 | 122.3 |
| C2-C4-C5 | 131.4 |
| C4-C5-C6 | 127.8 |
| C5-C6-O7 | 127.6 |
| C5-C6-O8 | 109.8 |
| O7-C6-O8 | 122.5 |
| C6-O8-C9 | 113.9 |
| O8-C9-C10 | 112.3 |
| C9-C10-O11 | 124.2 |

### C=C(C)/C=C\C(=O)OCCc1ccccc1

| bond | length (Å) |
| --- | --- |
| C1=C2 | 1.343 |
| C2-C3 | 1.500 |
| C2-C4 | 1.465 |
| C4=C5 | 1.344 |
| C5-C6 | 1.479 |
| C6=O7 | 1.207 |
| C6-O8 | 1.348 |
| O8-C9 | 1.436 |
| C9-C10 | 1.521 |
| C10-C11 | 1.504 |
| C11:C12 | 1.395 |
| C12:C13 | 1.390 |
| C13:C14 | 1.391 |
| C14:C15 | 1.390 |
| C15:C16 | 1.391 |
| C16:C11 | 1.394 |
| C1-H17 | 1.081 |
| C1-H18 | 1.081 |
| C3-H19 | 1.091 |
| C3-H20 | 1.088 |
| C3-H21 | 1.086 |
| C4-H22 | 1.085 |
| C5-H23 | 1.082 |
| C9-H24 | 1.088 |
| C9-H25 | 1.087 |
| C10-H26 | 1.090 |
| C10-H27 | 1.090 |
| C12-H28 | 1.083 |
| C13-H29 | 1.081 |
| C14-H30 | 1.081 |
| C15-H31 | 1.081 |
| C16-H32 | 1.083 |

| angle | value (degrees) |
| --- | --- |
| C1-C2-C3 | 120.8 |
| C1-C2-C4 | 117.0 |
| C3-C2-C4 | 122.2 |
| C2-C4-C5 | 131.5 |
| C4-C5-C6 | 128.2 |
| C5-C6-O7 | 126.7 |
| C5-C6-O8 | 109.8 |
| O7-C6-O8 | 123.4 |
| C6-O8-C9 | 115.4 |
| O8-C9-C10 | 111.4 |
| C9-C10-C11 | 110.1 |
| C10-C11-C12 | 120.3 |
| C10-C11-C16 | 120.9 |
| C12-C11-C16 | 118.7 |

### C=C(C)/C=C\C(=O)OCO

| bond | length (Å) |
| --- | --- |
| C1=C2 | 1.344 |
| C2-C3 | 1.500 |
| C2-C4 | 1.464 |
| C4=C5 | 1.345 |
| C5-C6 | 1.475 |
| C6=O7 | 1.211 |
| C6-O8 | 1.346 |
| O8-C9 | 1.438 |
| C9-O10 | 1.380 |
| C1-H11 | 1.081 |
| C1-H12 | 1.081 |
| C3-H13 | 1.090 |
| C3-H14 | 1.088 |
| C3-H15 | 1.086 |
| C4-H16 | 1.085 |
| C5-H17 | 1.081 |
| C9-H18 | 1.083 |
| C9-H19 | 1.089 |
| O10-H20 | 0.962 |

| angle | value (degrees) |
| --- | --- |
| C1-C2-C3 | 120.7 |
| C1-C2-C4 | 116.6 |
| C3-C2-C4 | 122.6 |
| C2-C4-C5 | 132.3 |
| C4-C5-C6 | 128.7 |
| C5-C6-O7 | 127.0 |
| C5-C6-O8 | 110.4 |
| O7-C6-O8 | 122.6 |
| C6-O8-C9 | 113.7 |
| O8-C9-O10 | 112.5 |